Bond dissociation enthalpies (calculated, isolated molecules, 298.15 K, ±1.8 kJ/mol)

C#CCC

| bond | radicals formed | bond dissociation enthalpy (kJ/mol) |
| --- | --- | --- |
| C-C | [C]#C + [CH2]C | 521.5 |
| C-C | C#C[CH2] + [CH3] | 330.1 |
| C-H | [C]#CCC + [H] | 557.3 |
| C-H | C#C[CH]C + [H] | 371.1 |
| C-H | C#CC[CH2] + [H] | 428.2 |

C#CCCC#N

| bond | radicals formed | bond dissociation enthalpy (kJ/mol) |
| --- | --- | --- |
| C-C | [C]#C + [CH2]CC#N | 524.0 |
| C-C | C#C[CH2] + [CH2]C#N | 298.6 |
| C-C | C#CC[CH2] + [C]#N | 505.4 |
| C-H | [C]#CCCC#N + [H] | 559.5 |
| C-H | C#C[CH]CC#N + [H] | 378.6 |
| C-H | C#CC[CH]C#N + [H] | 394.0 |

C#CCCC(C)=O

| bond | radicals formed | bond dissociation enthalpy (kJ/mol) |
| --- | --- | --- |
| C-C | [C]#C + [CH2]CC(C)=O | 523.8 |
| C-C | C#C[CH2] + [CH2]C(C)=O | 307.1 |
| C-C | C#CC[CH2] + C[C]=O | 354.3 |
| C-C | C#CCC[C]=O + [CH3] | 355.5 |
| C-H | [C]#CCCC(C)=O + [H] | 557.6 |
| C-H | C#C[CH]CC(C)=O + [H] | 375.6 |
| C-H | C#CC[CH]C(C)=O + [H] | 390.2 |
| C-H | C#CCCC([CH2])=O + [H] | 403.3 |

C#CCCC(C)C

| bond | radicals formed | bond dissociation enthalpy (kJ/mol) |
| --- | --- | --- |
| C-C | [C]#C + [CH2]CC(C)C | 524.3 |
| C-C | C#C[CH2] + [CH2]C(C)C | 328.9 |
| C-C | C#CC[CH2] + C[CH]C | 370.4 |
| C-C | C#CCC[CH]C + [CH3] | 369.5 |
| C-H | [C]#CCCC(C)C + [H] | 556.8 |
| C-H | C#C[CH]CC(C)C + [H] | 371.0 |
| C-H | C#CC[CH]C(C)C + [H] | 420.0 |
| C-H | C#CCC[C](C)C + [H] | 406.1 |
| C-H | C#CCCC([CH2])C + [H] | 425.5 |

C#CCCCBr

| bond | radicals formed | bond dissociation enthalpy (kJ/mol) |
| --- | --- | --- |
| C-C | [C]#C + [CH2]CCBr | 526.4 |
| C-C | C#C[CH2] + [CH2]CBr | 322.5 |
| C-C | C#CC[CH2] + [CH2]Br | 381.7 |
| C-Br | C#CCC[CH2] + [Br] | 300.4 |
| C-H | [C]#CCCCBr + [H] | 557.5 |
| C-H | C#C[CH]CCBr + [H] | 376.5 |
| C-H | C#CC[CH]CBr + [H] | 407.5 |
| C-H | C#CCC[CH]Br + [H] | 415.7 |

C#CCCCC#CC

| bond | radicals formed | bond dissociation enthalpy (kJ/mol) |
| --- | --- | --- |
| C-C | [C]#C + [CH2]CCC#CC | 526.0 |
| C-C | C#C[CH2] + [CH2]CC#CC | 334.6 |
| C-C | C#CC[CH2] + [CH2]C#CC | 332.5 |
| C-C | C#CCC[CH2] + [C]#CC | 522.3 |
| C-C | [C]#CCCCC#C + [CH3] | 523.5 |
| C-H | [C]#CCCCC#CC + [H] | 556.8 |
| C-H | C#C[CH]CCC#CC + [H] | 374.8 |
| C-H | C#CC[CH]CC#CC + [H] | 424.7 |
| C-H | C#CCC[CH]C#CC + [H] | 373.9 |
| C-H | C#CCCCC#C[CH2] + [H] | 380.1 |

C#CCCCC=C

| bond | radicals formed | bond dissociation enthalpy (kJ/mol) |
| --- | --- | --- |
| C-C | [C]#C + [CH2]CCC=C | 526.1 |
| C-C | C#C[CH2] + [CH2]CC=C | 331.5 |
| C-C | C#CC[CH2] + [CH2]C=C | 318.2 |
| C-C | C#CCC[CH2] + [CH]=C | 421.7 |
| C-H | [C]#CCCCC=C + [H] | 556.7 |
| C-H | C#C[CH]CCC=C + [H] | 375.4 |
| C-H | C#CC[CH]CC=C + [H] | 421.2 |
| C-H | C#CCC[CH]C=C + [H] | 361.5 |
| C-H | C#CCCC[C]=C + [H] | 450.2 |
| C-H | [CH]=CCCCC#C + [H] | 466.3 |

C#CCCCCC#C

| bond | radicals formed | bond dissociation enthalpy (kJ/mol) |
| --- | --- | --- |
| C-C | [C]#C + C#CCCC[CH2] | 525.0 |
| C-C | C#C[CH2] + C#CCC[CH2] | 330.5 |
| C-C | C#CC[CH2] + C#CC[CH2] | 382.5 |
| C-H | [C]#CCCCCC#C + [H] | 556.7 |
| C-H | C#C[CH]CCCC#C + [H] | 373.3 |
| C-H | C#CC[CH]CCC#C + [H] | 419.4 |